## Conformers, computed (gas phase, atoms numbered as in the SMILES, hydrogens last, ±0.1 kcal/mol)

### C[C@@H]([C@@H]1CCCCC[C@H]2CCN[C@H]21)n1cccn1

{"conformer": "1", "shape": "C1-C2-C3-C4 67°; C1-C2-N14-C15 -24°", "delta_e_kcal_per_mol": 0.00}
{"conformer": "2", "shape": "C1-C2-C3-C4 60°; C1-C2-N14-C15 -12°", "delta_e_kcal_per_mol": 1.14}
{"conformer": "3", "shape": "C1-C2-C3-C4 -55°; C1-C2-N14-C15 111°; hydrogen bond N12-H···N18 2.29 Å", "delta_e_kcal_per_mol": 1.51}
{"conformer": "4", "shape": "C1-C2-C3-C4 -151°; C1-C2-N14-C15 144°", "delta_e_kcal_per_mol": 2.31}
{"conformer": "5", "shape": "C1-C2-C3-C4 62°; C1-C2-N14-C15 -14°", "delta_e_kcal_per_mol": 2.53}

### C[C@@H]([C@H]1CCCCC[C@@H]2CCN[C@@H]21)n1cccn1

{"conformer": "1", "shape": "C1-C2-C3-C4 72°; C1-C2-N14-C15 -29°; hydrogen bond N12-H···N18 2.21 Å", "delta_e_kcal_per_mol": 0.00}
{"conformer": "2", "shape": "C1-C2-C3-C4 59°; C1-C2-N14-C15 143°", "delta_e_kcal_per_mol": 1.51}
{"conformer": "3", "shape": "C1-C2-C3-C4 68°; C1-C2-N14-C15 -30°", "delta_e_kcal_per_mol": 2.65}
{"conformer": "4", "shape": "C1-C2-C3-C4 52°; C1-C2-N14-C15 101°", "delta_e_kcal_per_mol": 2.75}
{"conformer": "5", "shape": "C1-C2-C3-C4 59°; C1-C2-N14-C15 134°", "delta_e_kcal_per_mol": 3.23}

### C[C@@H]([C@@H]1CCCCCS1)N(O)C1CSCSC1

{"conformer": "1", "shape": "C1-C2-C3-C4 -78°; C1-C2-N10-O11 -63°; C2-N10-O11-H33 -96°; C2-N10-C12-C13 57°; N10 on C12 equatorial", "delta_e_kcal_per_mol": 0.00}
{"conformer": "2", "shape": "C1-C2-C3-C4 57°; C1-C2-N10-O11 -59°; C2-N10-O11-H33 116°; C2-N10-C12-C13 -177°; N10 on C12 axial", "delta_e_kcal_per_mol": 2.50}
{"conformer": "3", "shape": "C1-C2-C3-C4 -52°; C1-C2-N10-O11 153°; C2-N10-O11-H33 86°; C2-N10-C12-C13 63°; N10 on C12 equatorial", "delta_e_kcal_per_mol": 2.74}
{"conformer": "4", "shape": "C1-C2-C3-C4 -144°; C1-C2-N10-O11 174°; C2-N10-O11-H33 101°; C2-N10-C12-C13 -175°; N10 on C12 equatorial", "delta_e_kcal_per_mol": 2.79}

### C[C@@H]([C@H]1CCCCCS1)N(O)C1CSCSC1

{"conformer": "1", "shape": "C1-C2-C3-C4 170°; C1-C2-N10-O11 -60°; C2-N10-O11-H33 -117°; C2-N10-C12-C13 56°; N10 on C12 equatorial", "delta_e_kcal_per_mol": 0.00}
{"conformer": "2", "shape": "C1-C2-C3-C4 -58°; C1-C2-N10-O11 -30°; C2-N10-O11-H33 -79°; C2-N10-C12-C13 79°; N10 on C12 equatorial", "delta_e_kcal_per_mol": 0.62}
{"conformer": "3", "shape": "C1-C2-C3-C4 -71°; C1-C2-N10-O11 -43°; C2-N10-O11-H33 -72°; C2-N10-C12-C13 54°", "delta_e_kcal_per_mol": 3.56}
{"conformer": "4", "shape": "C1-C2-C3-C4 173°; C1-C2-N10-O11 -60°; C2-N10-O11-H33 -114°; C2-N10-C12-C13 56°", "delta_e_kcal_per_mol": 4.88}
{"conformer": "5", "shape": "C1-C2-C3-C4 -175°; C1-C2-N10-O11 75°; C2-N10-O11-H33 109°; C2-N10-C12-C13 -59°; N10 on C12 equatorial", "delta_e_kcal_per_mol": 5.32}